## Conformers (calculated, isolated molecules, atoms numbered as in the SMILES, hydrogens last, machine-learned potential, ±0.004 eV)

### N#C[C@@H]1C(=O)NC(=O)[C@@H]1B(O)O

| conformer | shape | ΔE (eV) |
| --- | --- | --- |
| 1 | C7-C9-B10-O11 20°; C9-B10-O11-H16 -3°; C9-B10-O12-H17 -180°; hydrogen bond O11-H···O8 1.99 Å | 0.000 |
| 2 | C7-C9-B10-O11 -62°; C9-B10-O11-H16 -178°; C9-B10-O12-H17 0° | 0.156 |

### O[C@@H](c1cccc2cccnc12)[C@@]1(N[C@@H]2CCCN2)CCCN1

| conformer | shape | ΔE (eV) |
| --- | --- | --- |
| 1 | H24-O1-C2-C3 -172°; O1-C2-C3-C4 28°; O1-C2-C13-N14 178°; C2-C13-N14-C15 -161°; C13-N14-C15-C16 -173°; hydrogen bond O1-H···N23 2.09 Å; hydrogen bond N14-H···N11 2.14 Å; hydrogen bond N23-H···N19 2.22 Å | 0.000 |
| 2 | H24-O1-C2-C3 -171°; O1-C2-C3-C4 27°; O1-C2-C13-N14 176°; C2-C13-N14-C15 -157°; C13-N14-C15-C16 -166°; hydrogen bond O1-H···N23 2.07 Å; hydrogen bond N14-H···N11 2.10 Å; hydrogen bond N23-H···N19 2.20 Å | 0.003 |
| 3 | H24-O1-C2-C3 -47°; O1-C2-C3-C4 -136°; O1-C2-C13-N14 53°; C2-C13-N14-C15 -171°; C13-N14-C15-C16 -162°; hydrogen bond O1-H···N11 1.92 Å; hydrogen bond N14-H···O1 2.18 Å; hydrogen bond N23-H···N11 2.23 Å | 0.014 |
| 4 | H24-O1-C2-C3 167°; O1-C2-C3-C4 30°; O1-C2-C13-N14 81°; C2-C13-N14-C15 -70°; C13-N14-C15-C16 -167°; hydrogen bond O1-H···N19 1.81 Å | 0.039 |
| 5 | H24-O1-C2-C3 -164°; O1-C2-C3-C4 24°; O1-C2-C13-N14 159°; C2-C13-N14-C15 147°; C13-N14-C15-C16 -171°; hydrogen bond O1-H···N23 1.94 Å; hydrogen bond N14-H···N11 1.97 Å | 0.064 |

### CC(=O)OOCc1ccc(N)cc1

| conformer | shape | ΔE (eV) |
| --- | --- | --- |
| 1 | C1-C2-O4-O5 177°; C2-O4-O5-C6 -114°; O4-O5-C6-C7 63°; O5-C6-C7-C8 61°; C9-C10-N11-H21 156° | 0.000 |
| 2 | C1-C2-O4-O5 -176°; C2-O4-O5-C6 119°; O4-O5-C6-C7 -62°; O5-C6-C7-C8 -52°; C9-C10-N11-H21 -156° | 0.001 |
| 3 | C1-C2-O4-O5 178°; C2-O4-O5-C6 89°; O4-O5-C6-C7 -175°; O5-C6-C7-C8 -103°; C9-C10-N11-H21 -26° | 0.004 |
| 4 | C1-C2-O4-O5 -2°; C2-O4-O5-C6 -116°; O4-O5-C6-C7 72°; O5-C6-C7-C8 87°; C9-C10-N11-H21 -158° | 0.007 |
| 5 | C1-C2-O4-O5 3°; C2-O4-O5-C6 116°; O4-O5-C6-C7 -72°; O5-C6-C7-C8 -88°; C9-C10-N11-H21 -158° | 0.010 |

### CC(C)(C)c1nnc(N)cc1C(=O)O

| conformer | shape | ΔE (eV) |
| --- | --- | --- |
| 1 | C1-C2-C5-N6 136°; N7-C8-N9-H24 -17°; C10-C11-C12-O13 123°; C11-C12-O14-H27 177° | 0.000 |
| 2 | C1-C2-C5-N6 -95°; N7-C8-N9-H24 -16°; C10-C11-C12-O13 -58°; C11-C12-O14-H27 -177° | 0.027 |
| 3 | C1-C2-C5-N6 15°; N7-C8-N9-H24 150°; C10-C11-C12-O13 107°; C11-C12-O14-H27 -6° | 0.153 |
| 4 | C1-C2-C5-N6 -148°; N7-C8-N9-H24 153°; C10-C11-C12-O13 65°; C11-C12-O14-H27 0° | 0.188 |

### N#Cc1ccc(CSCS)cc1

| conformer | shape | ΔE (eV) |
| --- | --- | --- |
| 1 | C5-C6-C7-S8 -70°; C6-C7-S8-C9 -60°; C7-S8-C9-S10 -61°; S8-C9-S10-H19 -56° | 0.000 |
| 2 | C5-C6-C7-S8 -69°; C6-C7-S8-C9 -58°; C7-S8-C9-S10 -68°; S8-C9-S10-H19 162° | 0.053 |
| 3 | C5-C6-C7-S8 94°; C6-C7-S8-C9 -178°; C7-S8-C9-S10 65°; S8-C9-S10-H19 61° | 0.087 |
| 4 | C5-C6-C7-S8 112°; C6-C7-S8-C9 -62°; C7-S8-C9-S10 -177°; S8-C9-S10-H19 63° | 0.109 |
| 5 | C5-C6-C7-S8 -112°; C6-C7-S8-C9 61°; C7-S8-C9-S10 -95°; S8-C9-S10-H19 67° | 0.115 |

### OCC/C=C/C=C/C=C\S

| conformer | shape | ΔE (eV) |
| --- | --- | --- |
| 1 | H11-O1-C2-C3 -176°; O1-C2-C3-C4 63°; C2-C3-C4-C5 122°; C4-C5-C6-C7 -179°; C6-C7-C8-C9 -178° | 0.000 |
| 2 | H11-O1-C2-C3 53°; O1-C2-C3-C4 58°; C2-C3-C4-C5 -124°; C4-C5-C6-C7 -180°; C6-C7-C8-C9 180° | 0.006 |
| 3 | H11-O1-C2-C3 50°; O1-C2-C3-C4 -65°; C2-C3-C4-C5 -14°; C4-C5-C6-C7 -179°; C6-C7-C8-C9 -178° | 0.010 |
| 4 | H11-O1-C2-C3 55°; O1-C2-C3-C4 59°; C2-C3-C4-C5 -124°; C4-C5-C6-C7 -180°; C6-C7-C8-C9 179° | 0.031 |
| 5 | H11-O1-C2-C3 -53°; O1-C2-C3-C4 64°; C2-C3-C4-C5 -105°; C4-C5-C6-C7 -178°; C6-C7-C8-C9 40° | 0.065 |